Calculated conformers (gas phase, atoms numbered as in the SMILES, hydrogens last, ±0.1 kcal/mol)

COc1ccc2ccc(O)cc2n1

conformer	shape	ΔE (kcal/mol)
1	C1-O2-C3-C4 180°; C8-C9-O10-H21 180°	0.00
2	C1-O2-C3-C4 180°; C8-C9-O10-H21 1°	0.78
3	C1-O2-C3-C4 -1°; C8-C9-O10-H21 -179°	5.45
4	C1-O2-C3-C4 1°; C8-C9-O10-H21 1°	6.59

COc1ccc2ccc(OC(C)=O)cc2n1

conformer	shape	ΔE (kcal/mol)
1	C1-O2-C3-C4 180°; C8-C9-O10-C11 -64°; C9-O10-C11-C12 -179°	0.00
2	C1-O2-C3-C4 -180°; C8-C9-O10-C11 117°; C9-O10-C11-C12 -180°	0.34
3	C1-O2-C3-C4 -180°; C8-C9-O10-C11 -94°; C9-O10-C11-C12 1°	3.80
4	C1-O2-C3-C4 179°; C8-C9-O10-C11 99°; C9-O10-C11-C12 -2°	3.81

COc1ccc2ccc(S(C)(=O)=O)nc2c1

conformer	shape	ΔE (kcal/mol)
1	C1-O2-C3-C4 -180°; C8-C9-S10-C11 -139°	0.00
2	C1-O2-C3-C4 -1°; C8-C9-S10-C11 -148°	2.25
3	C1-O2-C3-C4 1°; C8-C9-S10-C11 180°	2.37

COc1ccc2ccc(SC)nc2c1

conformer	shape	ΔE (kcal/mol)
1	C1-O2-C3-C4 -179°; C8-C9-S10-C11 -179°	0.00
2	C1-O2-C3-C4 0°; C8-C9-S10-C11 180°	1.87

COc1ccc2cccnc2c1

conformer	shape	ΔE (kcal/mol)
1	C1-O2-C3-C4 179°	0.00
2	C1-O2-C3-C4 -1°	2.32

CS(=O)(=O)c1ccc2ccc(C(F)(F)F)nc2c1

conformer	shape	ΔE (kcal/mol)
1	C1-S2-C5-C6 87°; C10-C11-C12-F13 -5°	0.00
2	C1-S2-C5-C6 -91°; C10-C11-C12-F13 -25°	0.08
3	C1-S2-C5-C6 -88°; C10-C11-C12-F13 42°	0.13